Conformers, calculated (isolated molecules, atoms numbered as in the SMILES, hydrogens last, ±0.4 kJ/mol)

**COCCOC(=N)Cc1ccc(F)cc1**

conformer: shape, relative energy (kJ/mol)
1: C1-O2-C3-C4 177°; O2-C3-C4-O5 -71°; C3-C4-O5-C6 178°; C4-O5-C6-N7 1°; O5-C6-C8-C9 180°, 0.0
2: C1-O2-C3-C4 178°; O2-C3-C4-O5 -66°; C3-C4-O5-C6 -81°; C4-O5-C6-N7 -1°; O5-C6-C8-C9 179°, 0.1
3: C1-O2-C3-C4 -173°; O2-C3-C4-O5 65°; C3-C4-O5-C6 80°; C4-O5-C6-N7 8°; O5-C6-C8-C9 87°, 0.4
4: C1-O2-C3-C4 -75°; O2-C3-C4-O5 78°; C3-C4-O5-C6 81°; C4-O5-C6-N7 4°; O5-C6-C8-C9 69°, 3.8

**COCCOC(=N)Cc1ccc(N)cc1**

1: C1-O2-C3-C4 178°; O2-C3-C4-O5 -68°; C3-C4-O5-C6 -81°; C4-O5-C6-N7 0°; O5-C6-C8-C9 179°, 0.0
2: C1-O2-C3-C4 175°; O2-C3-C4-O5 171°; C3-C4-O5-C6 83°; C4-O5-C6-N7 -2°; O5-C6-C8-C9 179°, 2.0
3: C1-O2-C3-C4 -178°; O2-C3-C4-O5 69°; C3-C4-O5-C6 175°; C4-O5-C6-N7 1°; O5-C6-C8-C9 61°, 6.5
4: C1-O2-C3-C4 179°; O2-C3-C4-O5 176°; C3-C4-O5-C6 83°; C4-O5-C6-N7 4°; O5-C6-C8-C9 71°, 8.2
5: C1-O2-C3-C4 180°; O2-C3-C4-O5 180°; C3-C4-O5-C6 176°; C4-O5-C6-N7 3°; O5-C6-C8-C9 64°, 8.7

**COCCOC(=N)Cc1ccc([N+](=O)[O-])cc1**

1: C1-O2-C3-C4 174°; O2-C3-C4-O5 -65°; C3-C4-O5-C6 -80°; C4-O5-C6-N7 -9°; O5-C6-C8-C9 -86°, 0.0
2: C1-O2-C3-C4 179°; O2-C3-C4-O5 -66°; C3-C4-O5-C6 173°; C4-O5-C6-N7 7°; O5-C6-C8-C9 82°, 2.7
3: C1-O2-C3-C4 -67°; O2-C3-C4-O5 -57°; C3-C4-O5-C6 165°; C4-O5-C6-N7 9°; O5-C6-C8-C9 77°, 5.3
4: C1-O2-C3-C4 78°; O2-C3-C4-O5 -77°; C3-C4-O5-C6 -82°; C4-O5-C6-N7 -2°; O5-C6-C8-C9 -65°, 5.5
5: C1-O2-C3-C4 -76°; O2-C3-C4-O5 -60°; C3-C4-O5-C6 101°; C4-O5-C6-N7 12°; O5-C6-C8-C9 130°, 6.4

**COCOC(=N)CN**

1: C1-O2-C3-O4 -70°; O2-C3-O4-C5 -178°; C3-O4-C5-N6 1°; O4-C5-C7-N8 -170°; C5-C7-N8-H17 -158°; hydrogen bond N6-H···N8 2.28 Å, 0.0
2: C1-O2-C3-O4 70°; O2-C3-O4-C5 -178°; C3-O4-C5-N6 1°; O4-C5-C7-N8 -170°; C5-C7-N8-H17 82°; hydrogen bond N6-H···N8 2.28 Å, 0.2
3: C1-O2-C3-O4 -70°; O2-C3-O4-C5 -178°; C3-O4-C5-N6 0°; O4-C5-C7-N8 -178°; C5-C7-N8-H17 -61°, 2.2
4: C1-O2-C3-O4 65°; O2-C3-O4-C5 71°; C3-O4-C5-N6 -10°; O4-C5-C7-N8 176°; C5-C7-N8-H17 53°, 4.8
5: C1-O2-C3-O4 178°; O2-C3-O4-C5 -179°; C3-O4-C5-N6 1°; O4-C5-C7-N8 -170°; C5-C7-N8-H17 83°; hydrogen bond N6-H···N8 2.28 Å, 11.8

**COCOC(=N)CS(C)(=O)=O**

1: C1-O2-C3-O4 -79°; O2-C3-O4-C5 100°; C3-O4-C5-N6 11°; O4-C5-C7-S8 78°; C5-C7-S8-C9 -72°, 0.0
2: C1-O2-C3-O4 -67°; O2-C3-O4-C5 -71°; C3-O4-C5-N6 15°; O4-C5-C7-S8 95°; C5-C7-S8-C9 74°; hydrogen bond N6-H···O2 2.28 Å, 0.8
3: C1-O2-C3-O4 71°; O2-C3-O4-C5 177°; C3-O4-C5-N6 -1°; O4-C5-C7-S8 127°; C5-C7-S8-C9 -57°, 1.8
4: C1-O2-C3-O4 -72°; O2-C3-O4-C5 -178°; C3-O4-C5-N6 0°; O4-C5-C7-S8 -129°; C5-C7-S8-C9 56°; hydrogen bond N6-H···O10 2.28 Å, 1.8
5: C1-O2-C3-O4 -71°; O2-C3-O4-C5 178°; C3-O4-C5-N6 0°; O4-C5-C7-S8 125°; C5-C7-S8-C9 -56°, 2.9

**COCOC(=N)Cc1ccc(C)cc1**

1: C1-O2-C3-O4 -70°; O2-C3-O4-C5 -179°; C3-O4-C5-N6 0°; O4-C5-C7-C8 179°; C5-C7-C8-C9 87°, 0.0
2: C1-O2-C3-O4 -70°; O2-C3-O4-C5 -179°; C3-O4-C5-N6 0°; O4-C5-C7-C8 179°; C5-C7-C8-C9 85°, 0.0
3: C1-O2-C3-O4 -76°; O2-C3-O4-C5 103°; C3-O4-C5-N6 0°; O4-C5-C7-C8 177°; C5-C7-C8-C9 89°, 1.3
4: C1-O2-C3-O4 -71°; O2-C3-O4-C5 105°; C3-O4-C5-N6 13°; O4-C5-C7-C8 74°; C5-C7-C8-C9 92°, 4.7
5: C1-O2-C3-O4 63°; O2-C3-O4-C5 67°; C3-O4-C5-N6 0°; O4-C5-C7-C8 71°; C5-C7-C8-C9 -114°, 5.7